Enthalpies of homolysis, calculated (gas phase, 298.15 K, machine-learned potential, ±0.02 eV)

CS(=O)(=O)CC=CCO

| bond | radicals formed | enthalpy of homolysis (eV) |
| --- | --- | --- |
| C-S | methyl radical, [CH3] + O=[S](=O)CC=CCO | 3.135 |
| C-S | C[S](=O)=O + [CH2]C=CCO | 2.576 |
| C-C | [CH2]S(C)(=O)=O + [CH]=CCO | 4.604 |
| C-C | [CH]=CCS(C)(=O)=O + [CH2]O | 4.314 |
| C-O | [CH2]C=CCS(C)(=O)=O + hydroxyl radical, [OH] | 3.471 |
| C-H | [CH2]S(=O)(=O)CC=CCO + hydrogen atom, [H] | 4.550 |
| C-H | CS(=O)(=O)[CH]C=CCO + hydrogen atom, [H] | 3.872 |
| C-H | CS(=O)(=O)C[C]=CCO + hydrogen atom, [H] | 4.669 |
| C-H | CS(=O)(=O)CC=[C]CO + hydrogen atom, [H] | 4.676 |
| C-H | CS(=O)(=O)CC=C[CH]O + hydrogen atom, [H] | 3.433 |
| O-H | CS(=O)(=O)CC=CC[O] + hydrogen atom, [H] | 4.644 |

CS(=O)(=O)CC=CF

| bond | radicals formed | enthalpy of homolysis (eV) |
| --- | --- | --- |
| C-S | methyl radical, [CH3] + O=[S](=O)CC=CF | 3.156 |
| C-S | C[S](=O)=O + [CH2]C=CF | 2.512 |
| C-C | [CH2]S(C)(=O)=O + [CH]=CF | 4.687 |
| C-F | [CH]=CCS(C)(=O)=O + fluorine atom, [F] | 5.395 |
| C-H | [CH2]S(=O)(=O)CC=CF + hydrogen atom, [H] | 4.537 |
| C-H | CS(=O)(=O)[CH]C=CF + hydrogen atom, [H] | 3.811 |
| C-H | CS(=O)(=O)C[C]=CF + hydrogen atom, [H] | 4.920 |
| C-H | CS(=O)(=O)CC=[C]F + hydrogen atom, [H] | 4.943 |

CS(=O)(=O)CC=CN

| bond | radicals formed | enthalpy of homolysis (eV) |
| --- | --- | --- |
| C-S | methyl radical, [CH3] + NC=CC[S](=O)=O | 3.059 |
| C-S | C[S](=O)=O + [CH2]C=CN | 2.566 |
| C-C | [CH2]S(C)(=O)=O + [CH]=CN | 4.754 |
| C-N | [CH]=CCS(C)(=O)=O + amino radical, [NH2] | 4.610 |
| C-H | [CH2]S(=O)(=O)CC=CN + hydrogen atom, [H] | 4.537 |
| C-H | CS(=O)(=O)[CH]C=CN + hydrogen atom, [H] | 3.651 |
| C-H | CS(=O)(=O)C[C]=CN + hydrogen atom, [H] | 4.891 |
| C-H | CS(=O)(=O)CC=[C]N + hydrogen atom, [H] | 4.623 |
| N-H | CS(=O)(=O)CC=C[NH] + hydrogen atom, [H] | 3.886 |

CS(=O)(=O)CC=CO

| bond | radicals formed | enthalpy of homolysis (eV) |
| --- | --- | --- |
| C-S | methyl radical, [CH3] + O=[S](=O)CC=CO | 3.157 |
| C-S | C[S](=O)=O + [CH2]C=CO | 2.626 |
| C-C | [CH2]S(C)(=O)=O + [CH]=CO | 4.757 |
| C-O | [CH]=CCS(C)(=O)=O + hydroxyl radical, [OH] | 4.929 |
| C-H | [CH2]S(=O)(=O)CC=CO + hydrogen atom, [H] | 4.545 |
| C-H | CS(=O)(=O)[CH]C=CO + hydrogen atom, [H] | 3.691 |
| C-H | CS(=O)(=O)C[C]=CO + hydrogen atom, [H] | 4.859 |
| C-H | CS(=O)(=O)CC=[C]O + hydrogen atom, [H] | 4.724 |
| O-H | CS(=O)(=O)CC=C[O] + hydrogen atom, [H] | 3.751 |